# Proton affinities (computed, gas phase, 298.15 K, ±0.5 kcal/mol)

## FC(F)(F)OC=CC=NC1CCC1

ion formed: atom, proton affinity (kcal/mol)
- FC(F)(F)OC=CC=[NH+]C1CCC1: N, 227.5

## FC=CC=NC1CO1

- FC=CC=[NH+]C1CO1: N, 216.9

## FCC=CC=Nc1ccc(F)cc1

- FCC=CC=[NH+]c1ccc(F)cc1: N, 223.6

## N#CCC=CC=N

- N#CCC=CC=[NH2+]: N, 218.3
- N=CC=CCC#[NH+]: N, 187.4